# Computed deprotonation enthalpies of NCCOC(=O)C(N)S (gas phase, 298.15 K, ±0.5 kcal/mol)

ion formed,atom,deprotonation enthalpy (kcal/mol)
NCCOC(=O)C(N)[S-],S,336.5
NCCOC(=O)[C-](N)S,C,360.1
[NH-]CCOC(=O)C(N)S,N,388.2